# Enthalpies of homolysis of CNS(=O)(=O)Cc1ccccc1 (calculated, gas phase, 298.15 K, ±2 kJ/mol)

{"bond": "C-S", "radicals_formed": "CN[S](=O)=O + [CH2]c1ccccc1", "enthalpy_of_homolysis_kj_per_mol": 264}
{"bond": "N-S", "radicals_formed": "C[NH] + O=[S](=O)Cc1ccccc1", "enthalpy_of_homolysis_kj_per_mol": 315}
{"bond": "C-N", "radicals_formed": "[CH3] + [NH]S(=O)(=O)Cc1ccccc1", "enthalpy_of_homolysis_kj_per_mol": 370}
{"bond": "C-H", "radicals_formed": "CNS(=O)(=O)[CH]c1ccccc1 + [H]", "enthalpy_of_homolysis_kj_per_mol": 387}
{"bond": "C-H", "radicals_formed": "[CH2]NS(=O)(=O)Cc1ccccc1 + [H]", "enthalpy_of_homolysis_kj_per_mol": 405}
{"bond": "N-H", "radicals_formed": "C[N]S(=O)(=O)Cc1ccccc1 + [H]", "enthalpy_of_homolysis_kj_per_mol": 421}
{"bond": "C-C", "radicals_formed": "[CH2]S(=O)(=O)NC + [c]1ccccc1", "enthalpy_of_homolysis_kj_per_mol": 446}
{"bond": "C-H", "radicals_formed": "CNS(=O)(=O)Cc1[c]cccc1 + [H]", "enthalpy_of_homolysis_kj_per_mol": 471}
{"bond": "C-H", "radicals_formed": "CNS(=O)(=O)Cc1c[c]ccc1 + [H]", "enthalpy_of_homolysis_kj_per_mol": 472}
{"bond": "C-H", "radicals_formed": "CNS(=O)(=O)Cc1cc[c]cc1 + [H]", "enthalpy_of_homolysis_kj_per_mol": 473}